Calculated positions (Å) and forces (kcal/mol/Å, ±0.2), one bond to hydrogen stretched or pressed. Atoms in the order of the SMILES, hydrogens last

molecule	bond	relaxed length (Å)	length (Å)	force on H, away from its neighbour (kcal/mol/Å)	energy above the relaxed shape (kcal/mol)
COC[C@@H](O)C(=O)Cc1ccc(N)cc1	O5–H22	0.969	1.163	-109.4	13.3
COc1ccc(C2=CCCS2(=O)=O)cc1	C1–H18	1.084	0.954	151.9	8.7
C(=C/c1ccncc1)/C=C/Cc1ccccc1	C7–H22	1.082	0.996	89.3	3.6

## COC[C@@H](O)C(=O)Cc1ccc(N)cc1

atom x y z Fx Fy Fz
C1 3.546 -0.958 -1.653 0.1 0.4 0.4
O2 2.206 -0.786 -1.249 0.5 0.3 0.1
C3 1.349 -1.683 -1.918 0.0 -0.7 0.6
C4 -0.098 -1.432 -1.500 -6.3 -7.3 -1.6
O5 -0.932 -2.109 -2.400 -51.6 -70.1 52.2
C6 -0.378 -1.918 -0.083 1.9 2.1 0.4
O7 -1.122 -2.867 0.069 -1.9 -1.4 -0.8
C8 0.231 -1.179 1.080 -0.6 -1.8 0.5
C9 -0.462 0.154 1.244 -0.1 0.8 -0.3
C10 0.175 1.347 0.912 0.1 -0.4 0.2
C11 -0.477 2.567 1.043 0.0 -0.8 0.0
C12 -1.794 2.620 1.500 -0.5 0.2 0.2
N13 -2.434 3.847 1.689 0.7 0.1 0.0
C14 -2.438 1.425 1.829 0.2 0.6 0.0
C15 -1.779 0.213 1.699 0.5 -0.1 0.2
H16 3.901 -1.966 -1.421 0.0 -0.3 -0.1
H17 3.656 -0.786 -2.727 0.0 0.0 -0.1
H18 4.145 -0.234 -1.109 -0.1 0.0 -0.2
H19 1.402 -1.535 -3.000 0.0 0.1 0.0
H20 1.627 -2.723 -1.705 0.0 0.1 0.0
H21 -0.284 -0.355 -1.539 -0.7 1.0 0.5
H22 -1.498 -2.897 -1.759 58.7 77.4 -51.5
H23 1.291 -1.019 0.888 -0.3 -0.2 -0.2
H24 0.103 -1.800 1.965 0.2 0.4 0.1
H25 1.192 1.320 0.543 -0.2 0.1 -0.2
H26 0.040 3.485 0.792 0.1 0.3 -0.2
H27 -2.079 4.593 1.114 -0.3 -0.4 0.2
H28 -3.438 3.800 1.649 -0.2 0.1 -0.1
H29 -3.457 1.451 2.194 -0.1 -0.1 -0.1
H30 -2.295 -0.704 1.954 -0.3 -0.3 0.0

## COc1ccc(C2=CCCS2(=O)=O)cc1

atom x y z Fx Fy Fz
C1 -1.367 -4.711 0.508 -25.1 143.2 -9.9
O2 -0.092 -4.123 0.327 0.6 2.7 -0.3
C3 -0.049 -2.773 0.202 0.1 -0.8 -0.1
C4 -1.164 -1.942 0.239 0.1 0.0 0.1
C5 -1.002 -0.566 0.102 0.3 -0.6 0.1
C6 0.260 -0.006 -0.076 0.2 0.4 -0.2
C7 0.431 1.438 -0.244 0.1 0.1 0.0
C8 1.378 2.113 -0.902 0.2 0.4 -0.1
C9 1.273 3.616 -0.925 -0.4 -0.6 0.0
C10 0.265 4.018 0.150 0.3 -0.4 -0.7
S11 -0.751 2.574 0.430 -0.7 -0.3 0.8
O12 -1.904 2.617 -0.427 0.3 0.0 0.1
O13 -0.939 2.353 1.834 0.1 0.1 -0.7
C14 1.373 -0.857 -0.099 0.1 0.8 -0.1
C15 1.224 -2.221 0.035 -0.5 -0.2 0.1
H16 -2.019 -4.508 -0.344 -0.4 2.0 0.2
H17 -1.841 -4.350 1.422 -0.3 2.0 -0.9
H18 -1.215 -5.650 0.577 24.7 -149.5 10.9
H19 -2.156 -2.343 0.371 0.0 0.0 0.0
H20 -1.877 0.069 0.121 -0.4 0.3 0.0
H21 2.168 1.614 -1.448 0.1 -0.1 0.0
H22 0.945 3.943 -1.914 0.1 0.0 0.2
H23 2.241 4.078 -0.737 0.2 0.2 0.0
H24 0.749 4.234 1.098 0.1 0.1 0.4
H25 -0.395 4.832 -0.134 -0.3 0.4 0.1
H26 2.365 -0.438 -0.203 0.0 0.0 0.0
H27 2.078 -2.883 0.027 0.4 -0.3 -0.1

## C(=C/c1ccncc1)/C=C/Cc1ccccc1

atom x y z Fx Fy Fz
C1 2.439 1.221 0.202 -0.3 -0.4 -0.4
C2 2.494 1.323 -1.140 -0.6 0.2 0.2
C3 1.462 0.893 -2.095 1.2 0.2 0.7
C4 0.093 1.055 -1.873 0.2 0.2 0.5
C5 -0.808 0.613 -2.832 -1.1 -0.1 -0.2
N6 -0.455 0.038 -3.984 -1.4 0.4 1.1
C7 0.857 -0.095 -4.203 -20.3 36.8 75.0
C8 1.836 0.316 -3.310 -0.8 0.0 0.4
C9 1.375 0.601 0.969 0.3 0.4 0.8
C10 1.329 0.622 2.308 0.2 0.1 -0.3
C11 0.245 -0.010 3.139 0.6 -0.2 0.5
C12 -0.879 -0.584 2.322 0.3 -0.4 0.2
C13 -1.932 0.229 1.904 -0.8 0.4 -0.3
C14 -2.942 -0.277 1.093 -0.1 0.5 0.2
C15 -2.909 -1.607 0.687 -0.3 -0.5 -0.5
C16 -1.865 -2.426 1.101 -0.1 -0.3 -0.3
C17 -0.857 -1.915 1.912 -0.5 0.0 0.0
H18 3.281 1.603 0.769 0.3 0.1 0.2
H19 3.393 1.737 -1.581 0.0 -0.1 -0.1
H20 -0.272 1.536 -0.977 0.0 -0.1 -0.2
H21 -1.872 0.729 -2.667 0.2 0.1 0.1
H22 1.114 -0.518 -5.067 22.9 -37.9 -77.6
H23 2.881 0.174 -3.551 -0.4 0.3 0.2
H24 0.594 0.086 0.426 -0.2 -0.2 -0.2
H25 2.117 1.132 2.857 -0.3 -0.2 -0.2
H26 0.687 -0.791 3.764 -0.2 0.3 -0.2
H27 -0.147 0.741 3.830 0.0 0.0 -0.1
H28 -1.957 1.266 2.215 0.0 -0.4 -0.1
H29 -3.754 0.365 0.781 0.2 -0.1 0.0
H30 -3.692 -2.002 0.055 0.4 0.2 0.4
H31 -1.834 -3.462 0.791 0.1 0.5 0.2
H32 -0.042 -2.554 2.226 0.3 -0.1 0.1